Binding of pairs of molecules, calculated (gas phase, best geometry found, against the relaxed molecules far apart, machine-learned potential, ±0.1 kcal/mol):

pair	interaction energy (kcal/mol)
S with CBr	-2.5
N=C(N)CCO with Cc1ccccc1	-3.8

8
S and CBr, interaction energy -2.5 kcal/mol
S -1.5765 -1.4970 -1.2330
H -1.6381 -0.2039 -0.8918
H -1.1556 -1.2093 -2.4684
C 1.0072 0.4446 0.9436
Br -0.3292 1.8253 0.6900
H 0.9991 0.1720 1.9912
H 1.9628 0.8616 0.6532
H 0.7303 -0.3933 0.3153